Distorted molecules: calculated positions (Å), relaxed positions (Å), forces (eV/Å, ±0.009) and work on the way back, half of force times distance (eV); atoms in the order of the SMILES, hydrogens last

**OCC[C@H]1C[C@H]1CO**

Positions:
O1 0.717 2.105 0.003
C2 -0.276 1.877 -1.016
C3 -0.430 0.368 -1.173
C4 -1.007 -0.338 -0.001
C5 -0.995 -1.843 0.042
C6 -0.243 -1.035 1.050
C7 1.284 -1.112 0.942
O8 1.925 0.019 1.628
H9 0.800 3.056 0.210
H10 0.097 2.327 -1.909
H11 -1.194 2.320 -0.717
H12 0.532 -0.025 -1.464
H13 -1.093 0.258 -2.109
H14 -1.929 0.141 0.349
H15 -1.909 -2.334 0.357
H16 -0.476 -2.355 -0.732
H17 -0.579 -0.942 2.035
H18 1.594 -1.220 -0.083
H19 1.665 -2.004 1.488
H20 1.564 0.785 1.088

Relaxed positions:
O1 0.730 2.092 0.014
C2 -0.255 1.878 -0.995
C3 -0.430 0.388 -1.203
C4 -1.026 -0.321 -0.014
C5 -1.031 -1.825 0.042
C6 -0.210 -1.043 1.029
C7 1.290 -1.117 0.963
O8 1.918 0.001 1.553
H9 0.811 3.032 0.177
H10 0.062 2.347 -1.929
H11 -1.206 2.323 -0.690
H12 0.532 -0.048 -1.476
H13 -1.088 0.255 -2.065
H14 -1.921 0.155 0.369
H15 -1.918 -2.334 0.386
H16 -0.487 -2.338 -0.740
H17 -0.598 -0.984 2.037
H18 1.613 -1.252 -0.076
H19 1.634 -1.989 1.518
H20 1.577 0.782 1.100

Forces:
O1 0.054 0.663 0.351
C2 1.175 -0.811 1.002
C3 -0.645 0.897 -1.975
C4 -1.259 0.483 -0.280
C5 -1.268 0.209 0.674
C6 2.515 -0.428 -1.168
C7 0.052 0.119 2.222
O8 -1.405 0.212 -2.179
H9 -0.201 -0.886 -0.315
H10 -0.046 0.214 -0.867
H11 -0.949 0.451 0.176
H12 0.328 -0.242 -0.043
H13 0.743 -0.119 1.379
H14 0.257 -0.298 -0.075
H15 0.111 0.014 -0.034
H16 0.546 -0.238 -0.360
H17 -0.590 -0.073 1.220
H18 0.217 0.209 -0.468
H19 -0.386 0.491 -0.373
H20 0.750 -0.862 1.110

Work:
O1 -0.002
C2 0.022
C3 0.039
C4 0.018
C5 0.025
C6 0.055
C7 0.023
O8 0.085
H9 0.015
H10 0.012
H11 0.009
H12 0.003
H13 0.032
H14 -0.002
H15 -0.001
H16 -0.004
H17 0.008
H18 -0.003
H19 0.004
H20 0.013

Sum of the work: 0.351 eV. Energy above the relaxed shape: 0.355 eV

**COc1cccc(CC(C)=O)c1**

Positions:
C1 0.763 0.784 3.323
O2 0.832 1.700 2.326
C3 0.810 1.386 0.986
C4 1.052 2.345 0.056
C5 1.034 2.000 -1.309
C6 0.819 0.681 -1.740
C7 0.526 -0.293 -0.661
C8 0.205 -1.653 -1.196
C9 -1.277 -2.069 -0.716
C10 -2.369 -1.415 -1.561
O11 -1.384 -2.658 0.335
C12 0.550 0.053 0.689
H13 0.628 1.355 4.312
H14 1.352 -0.040 3.247
H15 -0.218 0.512 3.012
H16 1.316 3.221 0.405
H17 1.279 2.697 -1.954
H18 0.780 0.428 -2.887
H19 0.222 -1.839 -2.211
H20 0.935 -2.437 -0.633
H21 -2.126 -0.450 -1.541
H22 -2.307 -1.963 -2.453
H23 -3.251 -1.550 -0.947
H24 0.259 -0.766 1.406

Relaxed positions:
C1 0.576 0.799 3.287
O2 0.860 1.766 2.293
C3 0.825 1.347 1.002
C4 1.103 2.321 0.039
C5 1.087 1.983 -1.301
C6 0.795 0.678 -1.701
C7 0.523 -0.291 -0.746
C8 0.181 -1.709 -1.139
C9 -1.229 -2.037 -0.682
C10 -2.351 -1.460 -1.504
O11 -1.428 -2.703 0.311
C12 0.536 0.045 0.613
H13 0.648 1.318 4.236
H14 1.301 -0.016 3.261
H15 -0.429 0.393 3.166
H16 1.327 3.326 0.367
H17 1.307 2.738 -2.043
H18 0.788 0.419 -2.752
H19 0.255 -1.816 -2.222
H20 0.857 -2.415 -0.662
H21 -2.171 -0.402 -1.694
H22 -2.379 -1.964 -2.472
H23 -3.298 -1.599 -0.994
H24 0.311 -0.723 1.339

Forces:
C1 -4.363 1.900 1.387
O2 2.711 4.588 -2.630
C3 -0.322 -2.101 3.001
C4 -0.962 -3.904 -2.358
C5 -0.645 -3.528 2.971
C6 -0.786 -0.355 0.980
C7 0.506 1.229 -3.667
C8 -0.159 -3.093 4.893
C9 2.401 1.193 0.495
C10 -0.155 -4.218 3.197
O11 -0.759 -0.060 -0.528
C12 -0.722 -1.563 -1.360
H13 0.933 -1.151 -1.502
H14 2.372 -1.975 0.220
H15 -1.507 -2.016 1.567
H16 1.128 4.524 1.281
H17 0.992 3.365 -3.198
H18 0.131 0.299 2.648
H19 0.596 0.354 -2.248
H20 -1.712 1.564 -1.454
H21 0.924 3.941 -0.850
H22 -0.568 -0.061 -1.597
H23 -0.584 -0.194 -0.610
H24 0.551 1.264 -0.644

Work:
C1 0.397
O2 0.233
C3 0.063
C4 0.042
C5 0.025
C6 0.029
C7 0.156
C8 0.228
C9 0.085
C10 0.185
O11 0.024
C12 0.063
H13 0.088
H14 -0.083
H15 0.400
H16 0.219
H17 0.225
H18 0.178
H19 0.026
H20 0.105
H21 0.139
H22 0.036
H23 0.033
H24 0.063

Sum of the work: 2.959 eV. Energy above the relaxed shape: 2.981 eV

**C=C(/C=C/[N+](=O)[O-])CC(C)=O**

Positions:
C1 0.667 1.407 -1.651
C2 -0.083 0.554 -0.862
C3 -0.328 -0.775 -1.265
C4 -0.977 -1.522 -0.499
N5 -1.326 -2.978 -0.908
O6 -0.725 -3.599 -2.092
O7 -1.916 -3.603 -0.300
C8 -0.849 1.036 0.518
C9 0.160 0.495 1.653
C10 1.518 1.029 1.914
O11 -0.474 -0.119 2.357
H12 0.799 2.457 -1.375
H13 1.110 0.968 -2.511
H14 0.061 -1.019 -2.327
H15 -1.509 -1.375 0.537
H16 -1.625 0.990 0.444
H17 -0.404 2.162 0.511
H18 2.171 0.957 1.018
H19 2.115 0.266 2.555
H20 1.509 2.116 2.225

Relaxed positions:
C1 0.671 1.396 -1.701
C2 -0.053 0.639 -0.862
C3 -0.346 -0.741 -1.231
C4 -1.039 -1.596 -0.476
N5 -1.283 -2.948 -0.956
O6 -0.836 -3.287 -2.042
O7 -1.939 -3.665 -0.211
C8 -0.572 1.179 0.446
C9 0.146 0.566 1.643
C10 1.547 1.044 1.907
O11 -0.400 -0.258 2.342
H12 0.900 2.427 -1.473
H13 1.039 0.993 -2.634
H14 0.018 -1.096 -2.187
H15 -1.450 -1.424 0.505
H16 -1.635 0.970 0.554
H17 -0.421 2.259 0.462
H18 2.127 1.063 0.985
H19 2.023 0.407 2.645
H20 1.504 2.067 2.285

Forces:
C1 -1.463 -1.007 2.068
C2 -0.553 3.800 0.768
C3 3.296 2.309 -5.154
C4 -4.654 -5.634 4.135
N5 12.154 7.243 -13.749
O6 -1.406 3.403 3.374
O7 -10.364 -9.247 11.005
C8 34.537 5.446 -1.526
C9 -1.168 4.988 -5.225
C10 2.765 -0.810 -0.473
O11 -2.991 -6.149 7.184
H12 0.058 -0.467 -0.302
H13 0.484 0.123 -0.657
H14 -0.804 -0.335 2.072
H15 1.420 0.009 -2.196
H16 -27.252 -2.426 -1.133
H17 -1.861 -1.957 -0.073
H18 -0.731 0.487 0.027
H19 -1.455 1.717 -0.189
H20 -0.010 -1.493 0.041

Work:
C1 -0.049
C2 0.153
C3 -0.078
C4 0.400
N5 0.700
O6 0.693
O7 0.896
C8 5.228
C9 0.211
C10 0.036
O11 0.263
H12 0.025
H13 0.025
H14 0.175
H15 0.077
H16 0.098
H17 -0.077
H18 0.041
H19 0.179
H20 0.038

Sum of the work: 9.034 eV. Energy above the relaxed shape: 8.245 eV

**Cc1ccc(-c2ccc(C=O)o2)cc1**

Positions:
C1 0.531 0.556 -4.228
C2 0.499 0.445 -2.900
C3 -0.746 0.000 -2.271
C4 -0.969 -0.192 -0.995
C5 0.249 0.060 -0.014
C6 0.062 -0.062 1.517
C7 0.901 -0.011 2.426
C8 0.268 -0.184 3.617
C9 -0.892 -0.446 3.159
C10 -2.163 -1.154 4.022
O11 -2.163 -1.135 5.213
O12 -1.204 -0.616 1.809
C13 1.544 0.415 -0.581
C14 1.602 0.594 -1.951
H15 0.264 1.534 -4.546
H16 1.638 0.396 -4.709
H17 -0.025 -0.160 -4.885
H18 -1.590 -0.430 -2.942
H19 -1.821 -0.510 -0.376
H20 1.972 0.623 2.292
H21 0.520 -0.274 4.604
H22 -3.030 -1.219 3.401
H23 2.268 0.701 0.154
H24 2.410 0.782 -2.294

Relaxed positions:
C1 0.587 0.564 -4.283
C2 0.457 0.370 -2.800
C3 -0.738 -0.070 -2.235
C4 -0.872 -0.224 -0.862
C5 0.200 0.059 -0.014
C6 0.077 -0.098 1.428
C7 0.950 0.099 2.467
C8 0.246 -0.223 3.654
C9 -1.008 -0.595 3.266
C10 -2.186 -1.032 3.995
O11 -2.222 -1.141 5.201
O12 -1.119 -0.521 1.905
C13 1.404 0.495 -0.573
C14 1.526 0.646 -1.946
H15 0.311 1.582 -4.565
H16 1.611 0.397 -4.613
H17 -0.064 -0.117 -4.827
H18 -1.578 -0.299 -2.879
H19 -1.805 -0.568 -0.443
H20 1.968 0.433 2.386
H21 0.599 -0.192 4.669
H22 -3.061 -1.263 3.364
H23 2.248 0.716 0.065
H24 2.467 0.982 -2.362

Forces:
C1 3.635 -0.647 -8.670
C2 -0.585 -2.230 10.215
C3 -0.741 -0.794 -4.779
C4 3.754 0.494 7.326
C5 -0.575 0.346 -1.275
C6 -4.227 -1.857 -13.206
C7 10.637 4.851 2.656
C8 0.828 0.030 0.961
C9 -11.261 -6.050 3.467
C10 3.222 3.896 -1.340
O11 -0.107 -0.857 0.768
O12 3.927 2.850 2.842
C13 -4.745 -0.472 1.429
C14 -10.394 -2.229 1.597
H15 -0.373 0.993 -0.554
H16 -2.218 0.580 1.303
H17 -0.095 0.455 1.099
H18 1.441 1.306 0.676
H19 -0.005 0.039 -1.330
H20 -2.942 -2.282 0.212
H21 0.813 0.084 2.071
H22 -0.960 -0.941 -0.569
H23 0.876 -0.156 -0.324
H24 10.093 2.594 -4.577

Work:
C1 0.338
C2 0.607
C3 -0.061
C4 0.661
C5 0.014
C6 0.589
C7 0.582
C8 0.008
C9 1.289
C10 0.219
O11 0.001
O12 0.439
C13 0.319
C14 0.341
H15 0.020
H16 0.093
H17 0.044
H18 0.115
H19 0.043
H20 0.233
H21 0.103
H22 0.046
H23 0.004
H24 0.703

Sum of the work: 6.750 eV. Energy above the relaxed shape: 6.764 eV

**CP(C)C(=S)CB(O)O**

Positions:
C1 1.642 1.393 -1.826
P2 1.002 -0.179 -1.112
C3 -0.302 -0.502 -2.355
C4 0.018 0.343 0.324
S5 0.219 1.978 1.014
C6 -0.766 -0.459 0.940
B7 -0.795 -0.805 2.425
O8 -0.999 -2.211 2.673
O9 -0.258 0.063 3.392
H10 2.569 1.840 -1.227
H11 2.077 1.071 -2.752
H12 0.892 2.039 -1.970
H13 -0.962 0.400 -2.309
H14 -0.987 -1.450 -1.975
H15 0.062 -0.779 -3.235
H16 -1.874 -0.060 0.783
H17 -0.934 -1.310 0.351
H18 -0.840 -2.290 3.875
H19 -0.138 0.815 3.039

Relaxed positions:
C1 1.704 1.392 -1.823
P2 1.027 -0.133 -1.086
C3 -0.317 -0.517 -2.282
C4 0.056 0.482 0.319
S5 0.314 1.960 0.978
C6 -0.908 -0.507 0.906
B7 -0.677 -0.882 2.438
O8 -0.954 -2.165 2.797
O9 -0.274 0.006 3.376
H10 2.483 1.798 -1.183
H11 2.144 1.128 -2.785
H12 0.932 2.148 -1.962
H13 -0.970 0.341 -2.442
H14 -0.906 -1.364 -1.941
H15 0.148 -0.790 -3.228
H16 -1.905 -0.055 0.866
H17 -0.945 -1.426 0.322
H18 -0.836 -2.297 3.741
H19 -0.116 0.879 2.989

Forces:
C1 4.573 -2.068 2.175
P2 0.780 0.268 0.292
C3 -4.209 -0.643 5.559
C4 6.400 9.800 -2.883
S5 0.136 -2.379 -1.455
C6 -9.039 -4.736 2.224
B7 2.258 -1.958 2.606
O8 0.678 2.489 5.658
O9 -2.948 -10.555 2.942
H10 -2.336 -0.885 -1.002
H11 0.127 -0.058 -0.760
H12 -2.582 2.712 -0.429
H13 0.412 -0.825 -0.775
H14 1.686 2.348 -0.867
H15 1.558 -0.744 -3.845
H16 1.593 -0.156 0.537
H17 0.119 -2.091 -0.410
H18 -0.779 0.272 -5.529
H19 1.571 9.207 -4.038

Work:
C1 0.146
P2 0.020
C3 0.239
C4 0.810
S5 0.054
C6 0.718
B7 0.226
O8 0.423
O9 0.301
H10 0.097
H11 0.015
H12 0.094
H13 0.074
H14 0.155
H15 0.058
H16 -0.003
H17 0.127
H18 0.368
H19 0.413

Sum of the work: 4.334 eV. Energy above the relaxed shape: 4.364 eV